## Calculated electron affinities of radicals (isolated molecules, 298.15 K, from a machine-learned potential, ±0.5 kcal/mol)

{"radical": "CC(C)([CH]C#N)S(C)(=O)=O", "anion": "CC(C)([CH-]C#N)S(C)(=O)=O", "electron_affinity_kcal_per_mol": 54.3}
{"radical": "[CH2]S(=O)(=O)C(C)(C)CC#N", "anion": "[CH2-]S(=O)(=O)C(C)(C)CC#N", "electron_affinity_kcal_per_mol": 63.8}
{"radical": "[CH2]C(=O)OCN(C)C(=O)CBr", "anion": "[CH2-]C(=O)OCN(C)C(=O)CBr", "electron_affinity_kcal_per_mol": 55.6}
{"radical": "CC(=O)OCN(C)C(=O)[CH]Br", "anion": "CC(=O)OCN(C)C(=O)[CH-]Br", "electron_affinity_kcal_per_mol": 51.0}
{"radical": "[NH]C(=O)C(NC(=O)c1ccccc1)[N+](=O)[O-]", "anion": "[NH-]C(=O)C(NC(=O)c1ccccc1)[N+](=O)[O-]", "electron_affinity_kcal_per_mol": 92.4}
{"radical": "NC(=O)C([N]C(=O)c1ccccc1)[N+](=O)[O-]", "anion": "NC(=O)C([N-]C(=O)c1ccccc1)[N+](=O)[O-]", "electron_affinity_kcal_per_mol": 95.8}
{"radical": "[CH2]C(=O)NCC(=O)CNC(C)=O", "anion": "[CH2-]C(=O)NCC(=O)CNC(C)=O", "electron_affinity_kcal_per_mol": 41.5}
{"radical": "CC(=O)[N]CC(=O)CNC(C)=O", "anion": "CC(=O)[N-]CC(=O)CNC(C)=O", "electron_affinity_kcal_per_mol": 83.1}
{"radical": "CC(=O)N[CH]C(=O)CNC(C)=O", "anion": "CC(=O)N[CH-]C(=O)CNC(C)=O", "electron_affinity_kcal_per_mol": 52.2}
{"radical": "[CH2]C(=O)COCF", "anion": "[CH2-]C(=O)COCF", "electron_affinity_kcal_per_mol": 50.9}
{"radical": "CC(=O)[CH]OCF", "anion": "CC(=O)[CH-]OCF", "electron_affinity_kcal_per_mol": 42.0}
{"radical": "[C]#Cc1cc2ccc(C(C)C)cc2o1", "anion": "[C-]#Cc1cc2ccc(C(C)C)cc2o1", "electron_affinity_kcal_per_mol": 75.3}
{"radical": "N#Cc1cccc(C(=O)O[CH]C=O)c1", "anion": "N#Cc1cccc(C(=O)O[CH-]C=O)c1", "electron_affinity_kcal_per_mol": 56.0}
{"radical": "[NH]CCS(=O)(=O)NCC1CC1", "anion": "[NH-]CCS(=O)(=O)NCC1CC1", "electron_affinity_kcal_per_mol": 28.6}
{"radical": "NC[CH]S(=O)(=O)NCC1CC1", "anion": "NC[CH-]S(=O)(=O)NCC1CC1", "electron_affinity_kcal_per_mol": 49.6}
{"radical": "NCCS(=O)(=O)[N]CC1CC1", "anion": "NCCS(=O)(=O)[N-]CC1CC1", "electron_affinity_kcal_per_mol": 71.3}